Calculated bonds broken and formed (isolated molecules, 298.15 K, bond dissociation enthalpies in kJ/mol, ±2 kJ/mol)

C1CC(C2CC2)C1 (cyclopropylcyclobutane) + CCl (chloromethane) → CC1CC1 (methylcyclopropane) + ClC1CCC1 (chlorocyclobutane): ΔH -11.5 kJ/mol
  broken: C-C in C1CC(C2CC2)C1 (cyclopropylcyclobutane) 416.1, C-Cl in CCl (chloromethane) 349.7
  formed: C-C in CC1CC1 (methylcyclopropane) 412.3, C-Cl in ClC1CCC1 (chlorocyclobutane) 365.0